Computed tautomers (isolated molecules, 298.15 K, ±0.4 kcal/mol):

| tautomer A | tautomer B | ΔH (A to B) (kcal/mol) | ΔG (A to B) (kcal/mol) |
| --- | --- | --- | --- |
| C=C(S)OCN(C)C | CC(=S)OCN(C)C | -15.1 | -15.1 |